Computed geometry and vibrations (isolated molecules, Å, at the energy minimum)

NC[C@H](CBr)C(=O)O, C4H8BrNO2

Frequencies (harmonic, cm-1): 71, 89, 118, 195, 221, 291, 305, 351, 421, 531, 600, 677, 746, 808, 845, 914, 970, 994, 1059, 1076, 1105, 1147, 1208, 1256, 1261, 1316, 1355, 1371, 1428, 1490, 1498, 1522, 1657, 1820, 3028, 3048, 3096, 3114, 3197, 3296, 3509, 3596
Zero-point energy: 80.9 kcal/mol
Entropy at 298.15 K (vibrations below 60 cm^-1 counted as 60): 395.6 J/(mol K)
Rotational constants (GHz): 2.391, 0.694, 0.556

16
C4H8BrNO2
H 1.595 0.419 0.826
C 0.863 0.585 0.034
C 0.137 -1.790 0.528
N 0.373 1.970 -0.010
H -0.908 -0.013 1.077
H -0.994 1.482 -1.037
C -0.312 -0.373 0.232
H 1.347 0.369 -0.919
O -1.531 0.799 -1.506
H 0.867 -2.145 -0.194
Br 0.993 -1.907 2.273
H 1.085 2.592 -0.369
H 0.143 2.290 0.922
H -0.703 -2.471 0.554
C -1.246 -0.394 -0.983
O -1.707 -1.411 -1.429

NC(=O)c1nc(CCC2CNCNC2)c[nH]1, C10H17N5O

Frequencies (harmonic, cm-1): 20, 29, 40, 84, 105, 130, 157, 195, 231, 244, 264, 306, 349, 366, 388, 429, 449, 472, 512, 517, 586, 617, 624, 652, 671, 694, 718, 762, 768, 787, 795, 846, 889, 906, 930, 971, 990, 1002, 1008, 1024, 1032, 1095, 1108, 1113, 1125, 1140, 1160, 1168, 1182, 1210, 1237, 1254, 1290, 1316, 1335, 1342, 1346, 1365, 1371, 1383, 1396, 1397, 1413, 1426, 1476, 1481, 1485, 1489, 1494, 1500, 1504, 1504, 1553, 1597, 1624, 1758, 2997, 3006, 3014, 3025, 3040, 3046, 3069, 3077, 3080, 3094, 3113, 3276, 3503, 3504, 3597, 3653, 3745
Zero-point energy: 178.7 kcal/mol
Entropy at 298.15 K (vibrations below 60 cm^-1 counted as 60): 512.6 J/(mol K)
Rotational constants (GHz): 0.949, 0.250, 0.240

33
C10H17N5O
C 1.649 2.710 2.241
C -0.120 2.532 0.631
N 1.187 3.112 0.920
N -0.467 -1.510 -4.427
H 0.480 0.548 0.107
H 1.854 2.800 0.224
H -2.273 0.966 1.345
C -0.187 1.018 0.839
H -1.942 0.837 -0.376
C 0.339 0.692 2.237
C -0.032 -2.205 -2.207
H 1.378 -3.583 -1.533
H -0.405 2.788 -0.391
H -1.514 -1.375 1.686
O 1.173 -3.047 -4.041
C 0.290 -2.303 -3.646
H 0.476 -3.088 0.838
H -0.330 -1.525 -5.420
C -0.871 -1.711 -0.300
N 1.643 1.283 2.526
C 0.118 -2.636 -0.070
H 0.990 3.187 2.970
N -0.953 -1.448 -1.648
H -0.845 3.013 1.296
C -1.604 0.509 0.610
H 2.656 3.093 2.392
H 0.409 -0.385 2.391
H -2.789 -1.279 0.488
H 2.349 0.827 1.959
N 0.641 -2.941 -1.298
H -0.370 1.077 2.980
C -1.749 -1.013 0.684
H -1.182 -0.944 -4.006

CCOc1c(CCO)c(S)nc2n[nH]nc12, C9H12N4O2S

Frequencies (harmonic, cm-1): 28, 64, 70, 88, 115, 127, 140, 183, 209, 240, 254, 290, 294, 315, 326, 347, 380, 382, 402, 455, 542, 611, 615, 632, 644, 713, 720, 765, 801, 806, 824, 874, 924, 930, 980, 989, 1058, 1066, 1087, 1114, 1150, 1164, 1181, 1183, 1194, 1262, 1275, 1314, 1320, 1348, 1362, 1368, 1384, 1404, 1420, 1442, 1447, 1494, 1496, 1498, 1506, 1523, 1527, 1536, 1586, 1645, 2717, 3018, 3050, 3051, 3067, 3082, 3100, 3115, 3134, 3142, 3657, 3818
Zero-point energy: 136.4 kcal/mol
Entropy at 298.15 K (vibrations below 60 cm^-1 counted as 60): 519.6 J/(mol K)
Rotational constants (GHz): 0.535, 0.479, 0.271

28
C9H12N4O2S
H 1.917 0.814 -1.014
H -4.070 1.387 1.994
O 1.804 0.731 -1.964
N -2.113 1.070 1.589
H 1.102 -0.756 -3.141
H 2.753 -1.008 -2.563
H -2.369 -3.117 -2.622
C -0.125 -1.101 -0.652
C -0.269 -0.122 0.311
S -1.055 -2.925 -2.461
H 2.632 2.325 1.149
N -2.545 -1.423 -0.895
O 0.851 0.439 0.809
H 0.136 2.313 1.312
C 1.249 -1.500 -1.118
C -1.299 -1.697 -1.214
C 2.138 1.976 2.054
N -3.823 -0.025 0.565
N -3.408 0.867 1.443
C 1.759 -0.651 -2.278
C 0.735 1.518 1.754
C -2.661 -0.479 0.057
H 2.110 2.798 2.767
H 1.252 -2.547 -1.423
H 2.724 1.165 2.483
C -1.596 0.202 0.694
H 1.947 -1.415 -0.284
H 0.225 1.160 2.646

C=CCCC(=O)OC(=O)CC, C8H12O3

Frequencies (harmonic, cm-1): 29, 41, 61, 84, 92, 116, 167, 216, 230, 272, 322, 391, 426, 442, 532, 588, 648, 670, 700, 772, 815, 864, 907, 945, 968, 988, 1018, 1024, 1044, 1084, 1107, 1118, 1127, 1218, 1245, 1268, 1294, 1323, 1359, 1375, 1392, 1425, 1458, 1467, 1476, 1495, 1504, 1512, 1693, 1818, 1847, 3050, 3057, 3066, 3071, 3105, 3113, 3131, 3134, 3139, 3146, 3149, 3235
Zero-point energy: 119.2 kcal/mol
Entropy at 298.15 K (vibrations below 60 cm^-1 counted as 60): 465.6 J/(mol K)
Rotational constants (GHz): 1.565, 0.741, 0.640

23
C8H12O3
C -0.127 -1.907 1.441
H 1.689 -2.547 0.629
H -1.226 -0.402 -0.889
C 1.344 0.586 -0.641
H 1.361 0.133 2.119
H -3.435 0.681 -0.292
H 3.143 -0.443 -0.313
C 1.967 -0.546 1.520
H -1.094 0.627 -2.285
H 3.006 1.088 0.560
H -0.668 -2.797 1.153
H -3.483 0.009 -1.924
C -0.835 1.636 -0.460
O -1.321 2.672 -0.128
O 0.437 1.344 0.045
C -1.512 0.575 -1.281
H -0.674 -1.139 1.973
H -3.281 1.748 -1.679
C -3.020 0.766 -1.294
C 2.471 0.183 0.269
O 1.254 0.325 -1.807
C 1.169 -1.762 1.167
H 2.836 -0.828 2.118

C=CC/C=C/[C@H](C=O)c1ccc(OC)cc1, C14H16O2

Frequencies (harmonic, cm-1): 25, 35, 49, 60, 73, 86, 94, 152, 182, 187, 223, 226, 265, 284, 330, 363, 403, 421, 432, 463, 522, 554, 594, 639, 666, 707, 742, 751, 809, 824, 827, 848, 906, 927, 936, 944, 955, 982, 1002, 1021, 1026, 1032, 1044, 1081, 1095, 1129, 1140, 1183, 1197, 1210, 1215, 1246, 1261, 1289, 1302, 1314, 1321, 1338, 1342, 1360, 1366, 1416, 1454, 1457, 1480, 1482, 1507, 1517, 1554, 1629, 1664, 1697, 1719, 1775, 2926, 2989, 3016, 3022, 3052, 3091, 3141, 3151, 3153, 3160, 3169, 3174, 3174, 3206, 3220, 3235
Zero-point energy: 166.2 kcal/mol
Entropy at 298.15 K (vibrations below 60 cm^-1 counted as 60): 545.1 J/(mol K)
Rotational constants (GHz): 0.945, 0.240, 0.212

32
C14H16O2
H 1.484 -3.235 -1.505
C 1.436 -1.355 -0.479
H -3.132 1.074 1.643
C 0.561 -3.802 -3.759
H 0.226 -4.209 -4.706
H 1.969 -1.746 0.378
H -0.463 -0.014 -3.547
O 0.155 -2.447 -3.753
C 0.067 -0.377 -2.678
C 1.036 -0.027 -0.487
H -1.979 3.191 2.449
H -2.456 0.196 2.992
C 0.344 0.450 -1.607
H 2.949 1.913 -0.419
H 0.100 -4.356 -2.940
C 0.474 -1.714 -2.654
C 1.319 0.892 0.677
C -2.254 1.012 2.293
C 2.029 2.128 0.154
H 0.016 1.482 -1.632
H 2.063 0.395 1.314
C -1.067 0.658 1.439
C 1.160 -2.207 -1.550
H -2.030 3.350 4.870
C 0.123 1.252 1.513
C -2.129 2.395 4.375
H 0.279 2.055 2.224
C -2.110 2.296 3.048
H -1.219 -0.141 0.721
O 1.651 3.262 0.315
H 1.647 -3.888 -3.689
H -2.248 1.519 5.001

CN(C)[C@]12CCC[C@H]1CC[C@@H](/C(=C\C1CCC1)C(F)(F)F)C2, C18H28F3N

Frequencies (harmonic, cm-1): 16, 35, 46, 53, 78, 83, 91, 115, 129, 150, 179, 197, 215, 230, 242, 259, 260, 282, 300, 314, 357, 366, 401, 423, 430, 447, 459, 473, 486, 528, 549, 559, 564, 594, 632, 642, 692, 709, 750, 783, 788, 803, 820, 847, 868, 897, 907, 913, 916, 937, 939, 947, 963, 973, 986, 998, 1010, 1031, 1037, 1041, 1051, 1069, 1073, 1099, 1103, 1115, 1120, 1138, 1152, 1168, 1178, 1183, 1190, 1204, 1205, 1212, 1222, 1242, 1250, 1256, 1258, 1265, 1267, 1273, 1286, 1292, 1298, 1312, 1315, 1325, 1336, 1340, 1348, 1355, 1365, 1374, 1382, 1400, 1404, 1429, 1446, 1474, 1482, 1484, 1491, 1492, 1494, 1498, 1502, 1507, 1512, 1515, 1517, 1528, 1532, 1723, 2951, 2958, 3021, 3033, 3036, 3043, 3048, 3054, 3056, 3059, 3062, 3069, 3075, 3077, 3081, 3086, 3088, 3091, 3094, 3101, 3102, 3109, 3118, 3124, 3137, 3141, 3142, 3159
Zero-point energy: 275.8 kcal/mol
Entropy at 298.15 K (vibrations below 60 cm^-1 counted as 60): 628.3 J/(mol K)
Rotational constants (GHz): 0.339, 0.226, 0.159

50
C18H28F3N
C 0.626 -3.153 2.799
H -0.132 3.248 -3.367
H 1.127 -0.264 3.827
C 0.122 -1.734 2.422
F -4.006 -1.336 2.065
H 3.295 0.183 -2.002
H -1.499 3.486 -1.270
C -1.929 2.541 -1.634
H -1.101 1.456 0.498
N -0.928 1.642 -2.193
F -3.738 0.335 0.733
H -0.121 -2.509 -0.177
C 0.675 -1.252 3.788
H 2.558 1.466 -2.959
H -0.630 -1.993 -1.768
H 0.812 2.961 0.049
H -1.297 2.188 -4.165
C -1.162 -0.587 -0.211
H -1.923 -0.367 -0.959
H 3.291 2.633 -0.932
C 1.101 2.488 -0.891
H -0.157 -3.709 3.315
H 1.064 3.255 -1.666
C 1.594 -2.492 3.803
C 0.166 1.305 -1.257
C 1.180 -1.061 -1.108
H 1.775 -1.788 -1.666
H 0.705 -0.032 -2.892
H 1.036 -3.768 2.001
C 2.479 0.906 -2.024
C 2.503 1.885 -0.852
H -1.987 -1.847 2.957
H 0.385 0.590 0.749
C -0.429 0.734 0.035
C 1.105 0.234 -1.914
H -0.095 -1.325 4.556
H 2.658 1.345 0.085
H 1.720 -0.884 -0.173
C -0.471 2.206 -3.455
C -1.877 -1.065 1.032
C -0.203 -1.639 -0.828
F -3.872 -1.663 -0.057
C -1.326 -1.549 2.150
H -2.479 2.070 -0.825
H 2.556 -2.277 3.341
C -3.369 -0.942 0.959
H 0.344 1.623 -3.876
H 0.739 -1.336 1.621
H 1.759 -2.992 4.754
H -2.646 2.784 -2.417